Computed reaction enthalpies from bond strengths (isolated molecules, 298.15 K, bond dissociation enthalpies in kJ/mol, ±2 kJ/mol)

NPCc1cccs1 + chlorine, ClCl → NPCc1sccc1Cl + hydrogen chloride, Cl: ΔH -119.4 kJ/mol
  broken: C-H in NPCc1cccs1 483.6, Cl-Cl in chlorine, ClCl 242.0
  formed: C-Cl in NPCc1sccc1Cl 413.9, H-Cl in hydrogen chloride, Cl 431.1

CC(=O)Nc1cscc1C=O + hydrogen fluoride, F → CC(=O)Nc1cscc1F + formaldehyde, C=O: ΔH 121.9 kJ/mol
  broken: C-C in CC(=O)Nc1cscc1C=O 446.8, F-H in hydrogen fluoride, F 570.3
  formed: C-F in CC(=O)Nc1cscc1F 526.7, C-H in formaldehyde, C=O 368.5